Spider of single atoms of C, C39, computed

Start (Å):
C (1.65, -0.03, -0.12); C (0.91, 1.23, 0.02); C (-0.39, 1.48, 0.06); C (-1.25, 0.63, -0.05); C (-1.41, -0.70, -0.15); C (-0.43, -1.52, 0.07); C (0.98, -1.27, 0.01); C (2.78, 1.17, 0.78); C (3.83, 1.67, 1.24); C (4.92, 2.12, 0.13); C (5.64, 2.53, -0.99); C (1.16, 2.74, 0.74); C (1.66, 3.90, 1.24); C (2.00, 4.88, 0.05); C (2.35, 5.79, -0.97); C (-1.13, 2.83, 0.66); C (-1.59, 3.90, 1.23); C (-2.08, 4.84, 0.15); C (-2.46, 5.70, -1.09); C (-2.63, 1.15, 0.79); C (-4.01, 1.66, 1.27); C (-4.87, 1.99, 0.13); C (-5.78, 2.33, -0.99); C (-2.78, -1.25, 0.74); C (-4.00, -1.62, 1.24); C (-4.97, -1.96, 0.14); C (-5.65, -2.53, -1.03); C (-1.13, -2.66, 0.79); C (-1.64, -3.97, 1.29); C (-2.00, -4.97, 0.13); C (-2.34, -5.73, -1.04); C (1.16, -2.83, 0.80); C (1.81, -3.96, 1.31); C (1.98, -5.03, 0.11); C (2.41, -5.75, -0.96); C (2.92, -1.14, 0.70); C (3.92, -1.59, 1.17); C (4.79, -1.98, 0.06); C (5.78, -2.26, -1.01)

Relaxed: C39
Energy released: 59.3 eV, ±2%

Tree of single atoms of H and O, H6O5

Start (Å):
H -0.05 1.04 0.03
H 0.04 1.99 -0.03
O 0.04 2.96 -0.06
O -0.02 4.06 -0.04
H -0.09 5.04 0.00
H -2.15 2.16 0.05
O -1.25 1.78 -0.04
O 0.98 1.79 -0.14
H 2.22 2.13 -0.00
O -1.40 3.89 -0.08
H 1.58 3.87 -0.05

Relaxed: 2 H2O (water), HO2 and HO
Energy released: 29.0 eV, ±2%

Relaxed positions (Å):
H -0.38 1.36 0.38
H 1.69 1.52 -0.03
O 1.55 3.45 0.11
O -1.14 5.54 -0.13
H -2.02 5.89 -0.34
H -1.71 1.81 -0.23
O -1.05 2.06 0.42
O 1.33 0.62 0.03
H 1.88 0.17 0.67
O -0.89 4.66 -1.08
H 0.63 3.62 -0.17